Calculated bond strengths (isolated molecules, 298.15 K, machine-learned potential, ±0.5 kcal/mol):

**COCC1CC(=O)OC1=O**

| bond | radicals formed | bond dissociation enthalpy (kcal/mol) |
| --- | --- | --- |
| C-C | [CH2]OC + O=C1[CH]CC(=O)O1 | 82.0 |
| C-O | [CH3] + [O]CC1CC(=O)OC1=O | 85.5 |
| C-O | C[O] + [CH2]C1CC(=O)OC1=O | 87.6 |
| C-H | COC[C]1CC(=O)OC1=O + [H] | 92.7 |
| C-H | COCC1[CH]C(=O)OC1=O + [H] | 95.6 |
| C-H | CO[CH]C1CC(=O)OC1=O + [H] | 96.2 |
| C-H | [CH2]OCC1CC(=O)OC1=O + [H] | 97.5 |

**N#Cc1cc(C2CC2)cc(S)n1**

| bond | radicals formed | bond dissociation enthalpy (kcal/mol) |
| --- | --- | --- |
| C-S | N#Cc1cc(C2CC2)c[c]n1 + [SH] | 85.8 |
| S-H | N#Cc1cc(C2CC2)cc([S])n1 + [H] | 87.5 |
| C-H | N#Cc1cc([C]2CC2)cc(S)n1 + [H] | 99.1 |
| C-H | N#Cc1cc(C2[CH]C2)cc(S)n1 + [H] | 109.4 |
| C-H | N#Cc1cc(C2CC2)[c]c(S)n1 + [H] | 114.3 |
| C-H | N#Cc1[c]c(C2CC2)cc(S)n1 + [H] | 114.9 |
| C-C | N#Cc1c[c]cc(S)n1 + [CH]1CC1 | 115.0 |
| C-C | [C]#N + Sc1cc(C2CC2)c[c]n1 | 127.0 |